# Calculated conformers (isolated molecules, atoms numbered as in the SMILES, hydrogens last, ±0.1 kcal/mol)

## C[C@@]12CCCC[C@H]1N[C@@H](N(N)C(F)F)O[C@@H]2C(=O)O

conformer,shape,energy above the lowest (kcal/mol)
1,N8-C9-N10-N11 -58°; C9-N10-N11-H34 33°; C9-N10-C12-F13 -72°; O15-C16-C17-O18 -46°; C16-C17-O19-H38 178°; C1 on C2 axial; C16 on C2 equatorial; N8 on C7 equatorial; C1 on C2 axial; C3 on C2 equatorial; C6 on C7 equatorial; N10 on C9 equatorial; C17 on C16 axial,0.00
2,N8-C9-N10-N11 -66°; C9-N10-N11-H34 -157°; C9-N10-C12-F13 -75°; O15-C16-C17-O18 137°; C16-C17-O19-H38 179°; C1 on C2 axial; C16 on C2 equatorial; N8 on C7 equatorial; C1 on C2 axial; C3 on C2 equatorial; C6 on C7 equatorial; N10 on C9 equatorial; C17 on C16 axial,0.73
3,N8-C9-N10-N11 -58°; C9-N10-N11-H34 34°; C9-N10-C12-F13 -73°; O15-C16-C17-O18 -154°; C16-C17-O19-H38 -6°; C1 on C2 axial; C16 on C2 equatorial; N8 on C7 equatorial; C1 on C2 axial; C3 on C2 equatorial; C6 on C7 equatorial; N10 on C9 equatorial; C17 on C16 axial; hydrogen bond O19-H···O15 1.97 Å,2.33
4,N8-C9-N10-N11 42°; C9-N10-N11-H34 136°; C9-N10-C12-F13 87°; O15-C16-C17-O18 173°; C16-C17-O19-H38 4°; hydrogen bond O19-H···O15 1.89 Å,4.01
5,N8-C9-N10-N11 -30°; C9-N10-N11-H34 154°; C9-N10-C12-F13 80°; O15-C16-C17-O18 162°; C16-C17-O19-H38 -178°,4.92

## C[Si](C)(C)/N=C/C=C/c1ccc(C(F)(F)F)cc1

conformer,shape,energy above the lowest (kcal/mol)
1,C1-Si2-N5-C6 -119°; N5-C6-C7-C8 -180°; C7-C8-C9-C10 4°; C11-C12-C13-F14 -143°,0.00
2,C1-Si2-N5-C6 120°; N5-C6-C7-C8 1°; C7-C8-C9-C10 2°; C11-C12-C13-F14 45°,2.09

## C[Si](C)(C)/N=C\C=C\c1ccc(C(F)(F)F)cc1

conformer,shape,energy above the lowest (kcal/mol)
1,C1-Si2-N5-C6 62°; N5-C6-C7-C8 179°; C7-C8-C9-C10 179°; C11-C12-C13-F14 118°,0.00
2,C1-Si2-N5-C6 -177°; N5-C6-C7-C8 179°; C7-C8-C9-C10 -7°; C11-C12-C13-F14 35°,0.05
3,C1-Si2-N5-C6 180°; N5-C6-C7-C8 -180°; C7-C8-C9-C10 -173°; C11-C12-C13-F14 170°,0.08
4,C1-Si2-N5-C6 -37°; N5-C6-C7-C8 -176°; C7-C8-C9-C10 -170°; C11-C12-C13-F14 80°,0.13

## CC[C@@H]1C[C@@H]1/N=C/c1ncc(NN)nc1[C@@](O)(F)c1nn[nH]n1

conformer,shape,energy above the lowest (kcal/mol)
1,C1-C2-C3-C4 149°; C4-C5-N6-C7 141°; N6-C7-C8-N9 -158°; C10-C11-N12-N13 170°; C11-N12-N13-H36 -35°; hydrogen bond O17-H···N6 1.71 Å,0.00
2,C1-C2-C3-C4 -89°; C4-C5-N6-C7 144°; N6-C7-C8-N9 -160°; C10-C11-N12-N13 -168°; C11-N12-N13-H36 32°; hydrogen bond O17-H···N6 1.69 Å,0.48
3,C1-C2-C3-C4 149°; C4-C5-N6-C7 142°; N6-C7-C8-N9 -160°; C10-C11-N12-N13 21°; C11-N12-N13-H36 -142°; hydrogen bond O17-H···N6 1.69 Å,0.82
4,C1-C2-C3-C4 155°; C4-C5-N6-C7 145°; N6-C7-C8-N9 172°; C10-C11-N12-N13 167°; C11-N12-N13-H36 84°; hydrogen bond O17-H···N6 1.71 Å,2.29
5,C1-C2-C3-C4 155°; C4-C5-N6-C7 146°; N6-C7-C8-N9 174°; C10-C11-N12-N13 20°; C11-N12-N13-H36 101°; hydrogen bond O17-H···N6 1.72 Å,3.16